**Geometry, calculated (gas phase, Å, at the energy minimum)**

29
C14H13NO
C -1.270 0.931 -2.850
C -1.487 -0.839 3.381
C -1.012 -1.973 2.733
C 0.105 -1.887 1.907
H -2.343 -0.650 -1.875
C 1.626 0.084 -0.539
H -2.353 -0.904 4.025
H -3.353 0.607 -2.627
H -1.199 1.264 3.707
C 1.202 1.241 -2.980
C 0.278 0.459 2.378
H -1.507 -2.924 2.872
H 2.740 0.018 1.251
N 2.682 0.529 -1.228
H 0.472 -2.772 1.404
C 2.460 1.092 -2.420
C 1.940 -0.563 0.792
H 2.352 -1.555 0.596
H 1.060 1.707 -3.944
H 3.339 1.443 -2.944
C 0.103 0.777 -2.264
H 0.780 1.408 2.240
H -0.499 -0.180 -0.425
C -2.446 0.419 -2.063
C -0.837 0.379 3.203
C 0.762 -0.673 1.719
H -2.503 0.915 -1.094
C 0.321 0.189 -1.023
O -1.412 1.458 -3.933

Structure: CC(=O)c1ccnc(Cc2ccccc2)c1

18
C7H8N2O
N -1.437 -2.233 -2.002
C 0.276 0.213 1.878
H 0.749 1.482 -2.603
C 0.094 0.076 0.394
H -1.007 -1.741 0.606
O -0.221 -0.596 2.633
H -1.734 -2.108 -2.954
H 2.093 1.346 1.976
C 0.375 0.785 -1.864
N -0.309 -0.255 -2.347
C -0.789 -1.140 -1.470
C 0.608 1.004 -0.516
H 1.133 1.317 3.475
H 1.167 1.870 -0.197
C 1.086 1.372 2.393
C -0.612 -1.012 -0.086
H -2.101 -2.696 -1.409
H 0.631 2.316 2.091

Structure: CC(=O)c1ccnc(N)c1